Calculated enthalpies of isomers of C4H8N2OS (gas phase, 298.15 K, machine-learned potential, ±0.18 kcal/mol)

isomer: relative enthalpy (kcal/mol)
- NC(=O)C/C=N\CS: 2.6
- NC(=O)C/C=N/CS: 0.0